Relaxed molecules, calculated positions (Å). Atoms in no particular order

13
C4H4ClNO3
C -0.381 1.198 -0.091
N -1.220 2.045 0.522
H -1.354 1.969 1.515
H 0.536 -1.185 -1.849
O 0.100 0.211 2.045
H 1.064 -2.672 -0.994
C 1.132 -0.887 0.173
C 0.520 -1.736 -0.913
Cl -1.181 -2.083 -0.518
O 2.276 -1.010 0.526
H -1.653 2.783 -0.001
O -0.078 1.198 -1.269
C 0.241 0.168 0.850

Bonds of each atom but hydrogen, with their lengths:
C1: N2 1.341, O12 1.216, C13 1.528
N2: C1 1.341, H3 1.005, H11 1.003
O5: C13 1.204
C7: C8 1.508, O10 1.204, C13 1.538
C8: H4 1.086, H6 1.086, C7 1.508, Cl9 1.780
Cl9: C8 1.780
O10: C7 1.204
O12: C1 1.216
C13: C1 1.528, O5 1.204, C7 1.538

Double bonds: C1=O12, O5=C13, C7=O10

SMILES: NC(=O)C(=O)C(=O)CCl

Atoms in the order of the SMILES: N2, C1, O12, C13, O5, C7, O10, C8, Cl9

29
C11H14O3S
H -3.227 -2.777 3.097
C 1.681 2.217 -2.579
O 0.527 -0.452 1.012
H 3.380 2.487 0.352
O 1.732 -0.521 -0.894
H 1.909 1.232 -2.958
H 0.566 3.085 -4.285
H 0.286 5.260 -2.843
H -2.465 -0.469 2.482
H -2.030 -3.522 0.377
C 0.790 4.354 -2.555
C -1.067 -2.070 1.695
C 2.792 1.844 -0.295
H 3.437 1.109 -0.770
C 1.411 0.013 0.137
S 1.519 4.228 -1.015
C -3.127 -2.595 2.028
H -0.506 -1.634 -0.335
H -2.636 -0.875 0.764
C 2.060 2.627 -1.329
C 0.952 3.210 -3.286
H 0.745 -2.466 0.594
H -4.090 -2.751 1.550
C -0.049 -1.721 0.650
H -0.599 -2.104 2.679
C -1.906 -3.344 1.446
H -1.588 -4.266 1.926
O 1.890 1.168 0.605
C -2.386 -1.268 1.750

Bonds of each atom but hydrogen, with their lengths:
C2: H6 1.080, C20 1.369, C21 1.420
O3: C15 1.328, C24 1.440
O5: C15 1.205
C11: H8 1.076, S16 1.708, C21 1.367
C12: C24 1.500, H25 1.090, C26 1.546, C29 1.545
C13: H4 1.085, H14 1.087, C20 1.489, O28 1.442
C15: O3 1.328, O5 1.205, O28 1.335
S16: C11 1.708, C20 1.719
C17: H1 1.089, H23 1.086, C26 1.546, C29 1.545
C20: C2 1.369, C13 1.489, S16 1.719
C21: C2 1.420, H7 1.078, C11 1.367
C24: O3 1.440, C12 1.500, H18 1.089, H22 1.090
C26: H10 1.091, C12 1.546, C17 1.546, H27 1.087
O28: C13 1.442, C15 1.335
C29: H9 1.086, C12 1.545, C17 1.545, H19 1.090

Double bond: O5=C15
Aromatic bonds: C2:C20, C2:C21, C11:S16, C11:C21, S16:C20

SMILES: O=C(OCc1cccs1)OCC1CCC1

Atoms in the order of the SMILES: O5, C15, O28, C13, C20, C2, C21, C11, S16, O3, C24, C12, C29, C17, C26

24
C12H11Cl
Cl 3.841 -2.591 3.475
H 0.072 2.369 0.504
H -1.272 -1.355 -0.333
C -0.008 0.311 -0.102
C 2.030 -2.464 1.476
H 2.189 -3.527 1.367
C -3.889 1.305 -3.100
C -1.088 -0.324 -0.604
C 0.942 -0.408 0.770
H 3.123 0.152 3.331
H -3.529 2.223 -3.562
C 1.680 0.278 1.739
C 2.731 -1.755 2.443
C 1.147 -1.788 0.647
H -4.137 0.600 -3.892
H 1.558 1.346 1.854
H -0.403 2.119 -1.172
C -2.882 0.743 -2.207
H 0.631 -2.339 -0.126
C -2.046 0.276 -1.468
C 0.254 1.760 -0.383
H 1.290 1.916 -0.681
C 2.566 -0.385 2.579
H -4.802 1.536 -2.554

Bonds of each atom but hydrogen, with their lengths:
Cl1: C13 1.731
C4: C8 1.350, C9 1.476, C21 1.499
C5: H6 1.080, C13 1.389, C14 1.387
C7: H11 1.089, H15 1.089, C18 1.459, H24 1.089
C8: H3 1.082, C4 1.350, C20 1.423
C9: C4 1.476, C12 1.398, C14 1.401
C12: C9 1.398, H16 1.081, C23 1.389
C13: Cl1 1.731, C5 1.389, C23 1.387
C14: C5 1.387, C9 1.401, H19 1.080
C18: C7 1.459, C20 1.210
C20: C8 1.423, C18 1.210
C21: H2 1.091, C4 1.499, H17 1.088, H22 1.089
C23: H10 1.079, C12 1.389, C13 1.387

Double bond: C4=C8
Triple bond: C18#C20
Aromatic bonds: C5:C13, C5:C14, C9:C12, C9:C14, C12:C23, C13:C23

SMILES: CC#C/C=C(\C)c1ccc(Cl)cc1

Atoms in the order of the SMILES: C7, C18, C20, C8, C4, C21, C9, C12, C23, C13, Cl1, C5, C14

26
C11H12O2S
H 0.869 -0.027 -0.435
H 0.090 -2.555 -5.720
H 0.361 -0.926 -2.332
H -3.248 1.183 -0.370
H -2.313 0.568 -2.467
S -0.752 -0.739 -4.470
H -3.051 1.682 2.035
H -0.897 1.304 3.210
C 2.672 0.461 4.044
H -0.471 -3.112 -4.132
C 0.100 0.602 1.441
C 1.418 0.361 2.084
C -0.543 -0.504 -2.756
H 2.525 0.791 5.066
C -2.307 1.020 0.138
C -1.399 0.206 -2.008
C -0.011 0.327 0.083
C -2.196 1.301 1.494
H 1.095 -2.272 -4.290
C 0.072 -2.331 -4.656
C -0.995 1.091 2.156
O 2.385 -0.079 1.511
C -1.221 0.520 -0.589
O 1.422 0.688 3.386
H 2.930 -0.594 4.012
H 3.462 1.034 3.564

Bonds of each atom but hydrogen, with their lengths:
S6: C13 1.743, C20 1.802
C9: H14 1.084, O24 1.431, H25 1.087, H26 1.088
C11: C12 1.486, C17 1.390, C21 1.396
C12: C11 1.486, O22 1.207, O24 1.342
C13: H3 1.084, S6 1.743, C16 1.340
C15: H4 1.082, C18 1.389, C23 1.399
C16: H5 1.085, C13 1.340, C23 1.464
C17: H1 1.081, C11 1.390, C23 1.397
C18: H7 1.081, C15 1.389, C21 1.387
C20: H2 1.087, S6 1.802, H10 1.086, H19 1.088
C21: H8 1.080, C11 1.396, C18 1.387
O22: C12 1.207
C23: C15 1.399, C16 1.464, C17 1.397
O24: C9 1.431, C12 1.342

Double bonds: C12=O22, C13=C16
Aromatic bonds: C11:C17, C11:C21, C15:C18, C15:C23, C17:C23, C18:C21

SMILES: COC(=O)c1cccc(/C=C/SC)c1

Atoms in the order of the SMILES: C9, O24, C12, O22, C11, C21, C18, C15, C23, C16, C13, S6, C20, C17